Isomers, computed (isolated molecules, 298.15 K):

**C5H10ClNO (±0.008 eV)**

isomer          enthalpy above the lowest of these (eV)
C/N=C(\CCCl)OC  0.000
C/N=C(/CCCl)OC  0.130

**C10H15NS (±0.01 eV)**

isomer                       enthalpy above the lowest of these (eV)
N[C@H]1CC[C@H](c2cccs2)CC1   0.000
N[C@H]1CC[C@@H](c2cccs2)CC1  0.037

**C7H7F2N3O2 (±0.01 eV)**

isomer                   enthalpy above the lowest of these (eV)
O/N=C/c1nccc(C(F)F)c1NO  0.000
O/N=C\c1nccc(C(F)F)c1NO  0.203

**C8H9F3O3 (±0.03 eV)**

isomer                                enthalpy above the lowest of these (eV)
O=C(O)C[C@@H]1CC[C@@H](C(F)(F)F)C1=O  0.000
CC(=O)O[C@@H]1CC[C@@H](C(F)(F)F)C1=O  0.479
C=C(C)CC(=O)OC(=O)CC(F)(F)F           0.856
C=CCCC(=O)OC(=O)CC(F)(F)F             1.000
CC(=O)OCC(=O)/C=C/CC(F)(F)F           1.081
CC(=O)OC/C=C/C(=O)CC(F)(F)F           1.133
COC(=O)CC(=O)/C=C/CC(F)(F)F           1.166
COC(=O)C/C=C/C(=O)CC(F)(F)F           1.221
O=C(CC1CC1)OC(=O)CC(F)(F)F            1.272
O=C(/C=C(\O)OC(F)(F)F)CC1CC1          1.821
FC(F)(F)COCOCc1ccco1                  2.339
C#CC[C@@H](C)OC(=O)COC(F)(F)F         2.429

**C8H14F2N2O2 (±0.03 eV)**

isomer                                enthalpy above the lowest of these (eV)
CO[C@@H]1[C@H](NC(C)=O)NC[C@H]1C(F)F  0.000
O/N=C(\O)N1CCCC[C@@H](C(F)F)C1        1.283

**C17H22OS (±0.013 eV)**

isomer                                               enthalpy above the lowest of these (eV)
C(=C/[C@@H]1CSc2ccoc21)/[C@@H]1CC[C@H]2CCC[C@@H]2C1  0.000
C(=C/[C@@H]1CSc2ccoc21)/[C@@H]1CC[C@H]2CCC[C@H]2C1   0.001
C(=C/[C@@H]1CSc2ccoc21)/[C@H]1CC[C@@H]2CCC[C@@H]2C1  0.005
C(=C/[C@@H]1CSc2ccoc21)/[C@H]1CC[C@H]2CCC[C@H]2C1    0.029

**C5H6ClN (±0.007 eV)**

isomer        enthalpy above the lowest of these (eV)
C#C/C=N/CCCl  0.000
C#C/C=N\CCCl  0.004

**C12H18OS (±0.03 eV)**

isomer                         enthalpy above the lowest of these (eV)
OCC[C@H]1CC[C@H](c2cccs2)CC1   0.000
COc1ccc(CSCC(C)C)cc1           0.296
CC(C)(C)[C@@H](CC=O)Cc1cccs1   0.307
C[S@@](=O)Cc1cccc(C(C)(C)C)c1  0.362
COC[C@H]1CC[C@H](c2cccs2)CC1   0.380
COCC[C@@H](CSC)c1ccccc1        0.540